Computed dissociation curves of FC(F)[P@@H]CS and CC#N (acetonitrile), P···C (isolated molecules, molecules kept rigid in the shapes that they have in contact, zero with the same shapes far apart, ±0.1 kcal/mol)

distance (Å)  energy (kcal/mol)
3.12          -3.4
3.32          -5.4
3.52          -5.9
3.72          -5.6
3.92          -5.0
4.22          -4.0
4.52          -3.1
5.02          -2.0
5.52          -1.3
6.52          -0.6
7.52          -0.3
9.52          -0.1